## Conformers of CS[C@H]1CC[C@H]2OCC[C@@]2(C(=O)O)O1, computed (gas phase, atoms numbered as in the SMILES, hydrogens last, ±0.004 eV)

conformer: shape, ΔE (eV)
- 1: C1-S2-C3-C4 -60°; C9-C10-C11-O12 -80°; C10-C11-O13-H28 2°; S2 on C3 equatorial; O7 on C6 axial; C9 on C10 equatorial; C11 on C10 axial; hydrogen bond O13-H···O14 1.98 Å, 0.000
- 2: C1-S2-C3-C4 174°; C9-C10-C11-O12 -81°; C10-C11-O13-H28 3°; S2 on C3 equatorial; O7 on C6 axial; C9 on C10 equatorial; C11 on C10 axial; hydrogen bond O13-H···O14 1.98 Å, 0.002
- 3: C1-S2-C3-C4 174°; C9-C10-C11-O12 -83°; C10-C11-O13-H28 3°; S2 on C3 equatorial; O7 on C6 axial; C9 on C10 equatorial; C11 on C10 axial; hydrogen bond O13-H···O14 1.99 Å, 0.016
- 4: C1-S2-C3-C4 -59°; C9-C10-C11-O12 129°; C10-C11-O13-H28 -179°; S2 on C3 equatorial; O7 on C6 axial; C9 on C10 equatorial; C11 on C10 axial, 0.053
- 5: C1-S2-C3-C4 75°; C9-C10-C11-O12 -81°; C10-C11-O13-H28 3°; S2 on C3 equatorial; O7 on C6 axial; C9 on C10 equatorial; C11 on C10 axial; hydrogen bond O13-H···O14 1.99 Å, 0.088